Computed bond strengths (gas phase, 298.15 K, machine-learned potential, ±2 kJ/mol)

**NCc1nc(C(F)(F)F)co1**

| bond | radicals formed | bond dissociation enthalpy (kJ/mol) |
| --- | --- | --- |
| C-N | [NH2] + [CH2]c1nc(C(F)(F)F)co1 | 312 |
| C-H | N[CH]c1nc(C(F)(F)F)co1 + [H] | 330 |
| N-H | [NH]Cc1nc(C(F)(F)F)co1 + [H] | 425 |
| C-C | [CH2]N + FC(F)(F)c1co[c]n1 | 447 |
| C-C | NCc1n[c]co1 + F[C](F)F | 483 |
| C-F | NCc1nc([C](F)F)co1 + [F] | 507 |
| C-H | NCc1nc(C(F)(F)F)[c]o1 + [H] | 512 |

**NCc1nc(C(N)=O)co1**

| bond | radicals formed | bond dissociation enthalpy (kJ/mol) |
| --- | --- | --- |
| C-N | [NH2] + [CH2]c1nc(C(N)=O)co1 | 308 |
| C-H | N[CH]c1nc(C(N)=O)co1 + [H] | 331 |
| N-H | [NH]Cc1nc(C(N)=O)co1 + [H] | 424 |
| C-N | NCc1nc([C]=O)co1 + [NH2] | 433 |
| C-C | [CH2]N + NC(=O)c1co[c]n1 | 442 |
| C-C | NCc1n[c]co1 + N[C]=O | 461 |
| N-H | [NH]C(=O)c1coc(CN)n1 + [H] | 483 |
| C-H | NCc1nc(C(N)=O)[c]o1 + [H] | 513 |